**Geometry and vibrations, calculated (isolated molecules, Å, at the energy minimum)**

C=C(C)/C=N/O, C4H7NO:

13
C=C(C)/C=N/O C4H7NO
C 0.116 -1.393 1.337
C 0.003 -0.586 0.273
C -0.259 -1.093 -1.111
C 0.141 0.851 0.467
N 0.030 1.644 -0.531
O 0.197 2.970 -0.119
H 0.303 -0.993 2.324
H 0.022 -2.465 1.239
H -0.341 -2.177 -1.111
H 0.542 -0.795 -1.786
H -1.179 -0.665 -1.508
H 0.337 1.242 1.463
H 0.090 3.459 -0.937

Vibrational wavenumbers, cm⁻¹: 152, 189, 194, 221, 368, 412, 476, 520, 573, 725, 876, 919, 966, 984, 1008, 1055, 1072, 1276, 1342, 1410, 1441, 1463, 1483, 1502, 1651, 1689, 3049, 3117, 3125, 3140, 3150, 3242, 3846
Zero-point energy: 279 kJ/mol
Entropy at 298.15 K (vibrations below 60 cm^-1 counted as 60): 335.0 J/(mol K)
Rotational constants (GHz): 8.397, 2.092, 1.692

C=C(C)/C=N\O, C4H7NO:

13
C=C(C)/C=N\O C4H7NO
C 0.957 -0.773 1.468
C 0.279 -0.268 0.426
C -0.251 -1.158 -0.661
C 0.096 1.188 0.422
N -0.476 1.986 -0.401
O -1.033 1.341 -1.513
H 1.140 -1.835 1.555
H 1.339 -0.134 2.252
H 0.175 -0.893 -1.626
H -0.006 -2.193 -0.435
H -1.330 -1.059 -0.756
H 0.517 1.719 1.267
H -1.406 2.079 -1.998

Vibrational wavenumbers, cm⁻¹: 52, 250, 256, 319, 346, 434, 440, 585, 721, 733, 842, 917, 931, 933, 1000, 1061, 1074, 1340, 1350, 1380, 1421, 1454, 1487, 1503, 1658, 1689, 3056, 3135, 3138, 3149, 3166, 3241, 3845
Zero-point energy: 281 kJ/mol
Entropy at 298.15 K (vibrations below 60 cm^-1 counted as 60): 334.0 J/(mol K)
Rotational constants (GHz): 6.875, 2.728, 1.977

C=NO, CH3NO:

6
C=NO CH3NO
C -0.757 0.324 -0.312
N -0.003 -0.067 0.633
O 1.234 -0.486 0.132
H -1.739 0.670 -0.030
H -0.438 0.314 -1.349
H 1.702 -0.754 0.926

Vibrational wavenumbers, cm⁻¹: 417, 535, 792, 924, 968, 1184, 1350, 1454, 1687, 3123, 3258, 3847
Zero-point energy: 117 kJ/mol
Entropy at 298.15 K (vibrations below 60 cm^-1 counted as 60): 253.4 J/(mol K)
Rotational constants (GHz): 68.378, 11.969, 10.186

CC(=O)/C=N\O, C3H5NO2:

11
CC(=O)/C=N\O C3H5NO2
C -0.354 1.107 -0.747
C 0.501 0.803 0.446
O 1.125 1.669 1.027
C 0.638 -0.585 0.996
N 0.140 -1.704 0.628
O -0.681 -1.616 -0.491
H -0.300 2.172 -0.945
H -0.011 0.537 -1.608
H -1.381 0.799 -0.562
H 1.279 -0.654 1.865
H -0.956 -2.528 -0.610

Vibrational wavenumbers, cm⁻¹: 35, 228, 255, 319, 343, 486, 509, 622, 684, 825, 906, 936, 1046, 1053, 1280, 1324, 1386, 1407, 1465, 1479, 1677, 1738, 3059, 3136, 3170, 3195, 3835
Zero-point energy: 218 kJ/mol
Entropy at 298.15 K (vibrations below 60 cm^-1 counted as 60): 331.3 J/(mol K)
Rotational constants (GHz): 7.104, 2.762, 2.013

CC(=O)C/C=N/O, C4H7NO2:

14
CC(=O)C/C=N/O C4H7NO2
C -1.113 1.543 -1.541
C -0.111 1.074 -0.520
O 0.552 1.842 0.139
C 0.023 -0.431 -0.369
C 0.867 -0.823 0.793
N 0.383 -1.634 1.646
O 1.315 -1.900 2.658
H -1.024 2.615 -1.683
H -2.118 1.304 -1.191
H -0.969 1.023 -2.488
H -0.965 -0.884 -0.281
H 0.458 -0.807 -1.300
H 1.868 -0.419 0.907
H 0.834 -2.502 3.230

Vibrational wavenumbers, cm⁻¹: 44, 76, 111, 162, 309, 328, 354, 403, 466, 555, 633, 812, 848, 938, 958, 991, 1051, 1132, 1190, 1236, 1282, 1353, 1400, 1437, 1461, 1475, 1486, 1709, 1780, 3027, 3045, 3096, 3116, 3152, 3166, 3847
Zero-point energy: 290 kJ/mol
Entropy at 298.15 K (vibrations below 60 cm^-1 counted as 60): 373.6 J/(mol K)
Rotational constants (GHz): 7.981, 1.190, 1.085

CC(C)(C)/C=N\O, C5H11NO:

18
CC(C)(C)/C=N\O C5H11NO
C -0.689 1.466 -0.830
C -0.154 0.235 -0.100
C 0.031 0.575 1.382
C -1.157 -0.913 -0.259
C 1.172 -0.126 -0.732
N 1.987 -1.073 -0.467
O 1.544 -1.890 0.588
H 0.000 2.307 -0.739
H -1.647 1.766 -0.404
H -0.839 1.260 -1.890
H -0.926 0.888 1.801
H 0.739 1.395 1.505
H 0.395 -0.281 1.942
H -2.121 -0.606 0.148
H -1.296 -1.161 -1.311
H -0.823 -1.804 0.265
H 1.532 0.493 -1.548
H 2.254 -2.533 0.648

Vibrational wavenumbers, cm⁻¹: 90, 210, 218, 247, 248, 289, 312, 369, 392, 400, 422, 599, 672, 810, 883, 905, 950, 955, 964, 969, 1059, 1064, 1250, 1252, 1294, 1352, 1383, 1399, 1402, 1431, 1484, 1495, 1499, 1507, 1512, 1530, 1703, 3028, 3034, 3037, 3102, 3105, 3106, 3114, 3148, 3150, 3151, 3846
Zero-point energy: 415 kJ/mol
Entropy at 298.15 K (vibrations below 60 cm^-1 counted as 60): 365.4 J/(mol K)
Rotational constants (GHz): 4.036, 1.934, 1.833